Isomers, calculated (gas phase, 298.15 K, machine-learned potential, ±1.2 kJ/mol):

**C6H10BrN**

{"isomer": "CC#CCC[C@@H](N)Br", "enthalpy_above_the_lowest_of_these_kj_per_mol": 50}
{"isomer": "N=C(CBr)C1CCC1", "enthalpy_above_the_lowest_of_these_kj_per_mol": 27}
{"isomer": "C=C(C)C/C(Br)=N/C", "enthalpy_above_the_lowest_of_these_kj_per_mol": 0}

**C7H13NS2**

{"isomer": "C1C[C@@H]2NCSC[C@H]2CS1", "enthalpy_above_the_lowest_of_these_kj_per_mol": 0}
{"isomer": "C1C[C@@H]2NCSC[C@@H]2CS1", "enthalpy_above_the_lowest_of_these_kj_per_mol": 13}